**Geometry and vibrations, calculated (gas phase, Å, at the energy minimum)**

**NC(=O)C1=C[C@H](S)C1, C5H7NOS**

15
NC(=O)C1=C[C@H](S)C1 C5H7NOS
C 0.08 1.79 0.46
H 1.43 -2.04 -0.79
C 0.66 -0.04 -1.25
C 0.50 -1.48 -0.86
H -0.53 2.78 2.14
H -1.08 -1.22 0.69
S -0.58 -2.51 -1.88
C -0.04 -0.96 0.51
H -0.64 1.05 2.24
O 0.36 2.78 -0.21
N -0.38 1.87 1.73
C 0.22 0.42 -0.06
H 0.56 -1.25 1.38
H 1.00 0.45 -2.15
H -1.58 -1.63 -1.95

Frequencies (harmonic, cm-1): 61, 80, 114, 149, 243, 267, 314, 363, 451, 502, 574, 615, 692, 744, 868, 902, 925, 954, 994, 1030, 1083, 1117, 1167, 1187, 1205, 1273, 1286, 1374, 1484, 1620, 1671, 1758, 2692, 3054, 3084, 3114, 3229, 3611, 3753
Zero-point energy: 297 kJ/mol
Entropy at 298.15 K (vibrations below 60 cm^-1 counted as 60): 391.8 J/(mol K)
Rotational constants (GHz): 4.809, 0.830, 0.758

**NC(=O)C1=C[C@H](c2ccco2)C1, C9H9NO2**

21
NC(=O)C1=C[C@H](c2ccco2)C1 C9H9NO2
O 0.40 -1.86 3.37
H 2.50 0.52 -3.63
C 0.42 1.11 -3.43
C -0.33 -1.41 0.49
H -0.32 1.45 0.66
O -0.57 0.84 -2.53
C -0.04 -0.81 2.96
H -1.97 0.89 1.03
H 0.00 -2.43 0.36
C -0.40 -0.59 1.54
H 1.95 -0.86 -1.32
C -0.90 -0.40 -0.48
H 0.14 1.76 -4.24
C -0.97 0.58 0.76
H -1.90 -0.65 -0.86
N -0.26 0.27 3.77
C 1.57 0.48 -3.09
C -0.02 0.01 -1.59
C 1.28 -0.24 -1.89
H -0.00 0.20 4.73
H -0.56 1.15 3.39

Frequencies (harmonic, cm-1): 41, 49, 56, 122, 130, 172, 210, 283, 349, 398, 475, 503, 573, 610, 639, 680, 693, 746, 763, 820, 878, 881, 890, 898, 935, 968, 977, 1020, 1031, 1084, 1103, 1112, 1162, 1168, 1190, 1205, 1217, 1262, 1286, 1351, 1378, 1429, 1480, 1549, 1621, 1640, 1679, 1758, 3055, 3067, 3114, 3223, 3257, 3268, 3292, 3610, 3752
Zero-point energy: 431 kJ/mol
Entropy at 298.15 K (vibrations below 60 cm^-1 counted as 60): 440.2 J/(mol K)
Rotational constants (GHz): 2.811, 0.439, 0.419

**NC(=O)[C@H]1C=C(C(F)(F)F)C1, C6H6F3NO**

17
NC(=O)[C@H]1C=C(C(F)(F)F)C1 C6H6F3NO
H -1.50 -0.74 -0.56
H -1.97 0.98 -0.45
C 0.78 0.77 0.33
F -0.05 1.88 -2.84
C 0.65 0.90 -2.24
H 0.42 -2.76 1.88
C 0.18 0.67 -0.86
O -1.23 -1.13 2.80
F 1.94 1.24 -2.27
H -0.88 1.14 1.75
F 0.50 -0.19 -3.00
C -0.45 -0.92 1.88
C -1.17 0.26 -0.30
C -0.46 0.37 1.11
H 1.02 -1.69 0.66
H 1.78 1.05 0.64
N 0.46 -1.84 1.48

Frequencies (harmonic, cm-1): 35, 51, 60, 147, 180, 230, 258, 324, 340, 419, 466, 506, 557, 579, 593, 611, 748, 751, 786, 894, 925, 953, 978, 1028, 1091, 1116, 1125, 1183, 1195, 1203, 1225, 1270, 1316, 1370, 1384, 1484, 1624, 1694, 1771, 3078, 3120, 3140, 3219, 3601, 3738
Zero-point energy: 313 kJ/mol
Entropy at 298.15 K (vibrations below 60 cm^-1 counted as 60): 426.9 J/(mol K)
Rotational constants (GHz): 2.692, 0.554, 0.535

**NC(=O)[C@H]1C=C([C@H]2CO2)C1, C7H9NO2**

19
NC(=O)[C@H]1C=C([C@H]2CO2)C1 C7H9NO2
C -0.40 2.10 0.81
C 0.59 0.94 0.74
O -1.27 2.27 -0.02
C 0.74 0.30 -0.68
H -0.40 -0.75 2.10
C -0.50 -2.37 -2.07
C -0.00 -0.39 1.16
H 0.14 0.80 -1.43
O 0.78 -2.76 -1.57
H 1.77 0.20 -1.01
C -0.19 -2.24 -0.64
C 0.13 -0.94 -0.06
H -0.59 -2.99 0.04
H -1.13 -3.18 -2.40
H 0.45 2.73 2.58
H -0.92 3.63 2.04
H 1.53 1.20 1.22
H -0.49 -1.48 -2.68
N -0.24 2.91 1.89

Frequencies (harmonic, cm-1): 29, 48, 85, 128, 155, 204, 240, 349, 391, 461, 522, 578, 617, 655, 746, 770, 838, 860, 891, 941, 966, 980, 1017, 1025, 1090, 1099, 1137, 1158, 1170, 1190, 1211, 1232, 1267, 1272, 1337, 1406, 1410, 1470, 1525, 1626, 1694, 1766, 3061, 3076, 3113, 3140, 3147, 3201, 3210, 3610, 3752
Zero-point energy: 400 kJ/mol
Entropy at 298.15 K (vibrations below 60 cm^-1 counted as 60): 415.7 J/(mol K)
Rotational constants (GHz): 4.027, 0.661, 0.628

**NC(=O)[C@H]1C=C([C@@H]2CO2)C1, C7H9NO2**

19
NC(=O)[C@H]1C=C([C@@H]2CO2)C1 C7H9NO2
H 0.85 -1.77 -1.34
O -1.89 1.09 -2.92
H 1.19 -1.00 3.78
N 0.31 1.30 -2.42
H -1.91 -0.91 -1.39
C 0.71 -0.48 2.96
H -1.83 -0.01 0.89
C -1.02 -0.31 -1.18
C -0.98 0.28 0.28
C 0.27 -0.56 0.45
H 0.39 2.10 -3.02
H -0.83 1.36 0.33
H 1.06 1.07 -1.79
O 1.51 0.48 2.29
C 0.23 -1.07 -0.79
H -0.32 -0.19 3.11
C 1.17 -0.73 1.59
C -0.92 0.75 -2.26
H 2.01 -1.41 1.45

Frequencies (harmonic, cm-1): 42, 58, 88, 153, 214, 244, 274, 340, 376, 499, 528, 560, 587, 669, 754, 777, 836, 878, 891, 939, 953, 975, 1012, 1026, 1088, 1101, 1121, 1159, 1170, 1200, 1211, 1229, 1267, 1312, 1338, 1377, 1407, 1482, 1525, 1620, 1686, 1766, 3067, 3112, 3113, 3126, 3147, 3200, 3209, 3599, 3737
Zero-point energy: 401 kJ/mol
Entropy at 298.15 K (vibrations below 60 cm^-1 counted as 60): 409.5 J/(mol K)
Rotational constants (GHz): 3.680, 0.676, 0.659

**NC(=O)[C@H]1C=C(F)C1, C5H6FNO**

14
NC(=O)[C@H]1C=C(F)C1 C5H6FNO
N -0.70 -1.16 1.42
C 1.21 0.36 -0.65
H -1.69 1.62 -0.05
O -0.52 -2.52 -0.38
C -0.52 -1.40 0.10
C -0.27 -0.17 -0.76
C -0.72 1.19 -0.24
H 1.84 -0.16 0.07
H -0.78 -1.95 2.04
H -0.67 -0.23 1.79
F 1.10 2.76 0.20
H 1.72 0.45 -1.61
C 0.54 1.61 -0.16
H -0.56 -0.41 -1.78

Frequencies (harmonic, cm-1): 54, 102, 196, 223, 319, 412, 437, 452, 558, 597, 692, 751, 785, 853, 942, 964, 998, 1026, 1085, 1113, 1184, 1206, 1229, 1319, 1341, 1382, 1485, 1616, 1703, 1767, 3079, 3119, 3140, 3243, 3606, 3747
Zero-point energy: 279 kJ/mol
Entropy at 298.15 K (vibrations below 60 cm^-1 counted as 60): 363.5 J/(mol K)
Rotational constants (GHz): 5.200, 1.226, 1.141